## Enthalpies of isomers of C13H15F3O2 (computed, gas phase, 298.15 K, ±3 kJ/mol)

isomer: relative enthalpy (kJ/mol)
- Cc1ccc(C[C@H](C)OC(=O)CC(F)(F)F)cc1: 21.5
- CC(C)C[C@H](C(=O)O)c1ccc(C(F)(F)F)cc1: 0.0
- CCC(=O)O[C@H](C)Cc1ccc(C(F)(F)F)cc1: 19.1
- C=C(C)COCOCc1ccc(C(F)(F)F)cc1: 201.6
- CC(C)CC(=O)OCc1ccc(C(F)(F)F)cc1: 35.8
- CC(=O)CC[C@H](CO)c1ccc(C(F)(F)F)cc1: 77.2
- FC(F)(F)c1ccc(COCOCC2CC2)cc1: 237.6
- O=CC[C@H](CCCO)c1ccc(C(F)(F)F)cc1: 118.3